Reaction energies (calculated, gas phase, 298.15 K, from a machine-learned potential, ±0.8 kcal/mol)

reaction	type	ΔH (kcal/mol)	ΔG (kcal/mol)
COC(=O)CC(OC(C)=O)C(=O)O + water (O) → acetic acid (CC(=O)O) + COC(=O)CC(O)C(=O)O	hydrolysis of the C(=O)-O bond	-1.1	-1.6
COC(=O)CC(OC(C)=O)C(=O)O + methane (C) → CC(=O)OCC(=O)O + CCC(=O)OC	exchange of groups with methane	4.2	1.3
COC(=O)CC(OC(C)=O)C(=O)O + methylamine (CN) → CNC(=O)C(CC(=O)OC)OC(C)=O + water (O)	condensation of the acid with methylamine	-9.6	-8.7
COC(=O)CC(OC(C)=O)C(=O)O + methanol (CO) → COC(=O)CC(OC(C)=O)C(=O)OC + water (O)	esterification with methanol	-6.0	-4.8
CC(=O)NC1CCC(C)CC1 + chlorine (ClCl) → CC(=O)NC1CCC(CCl)CC1 + hydrogen chloride (Cl)	chlorination of a saturated carbon	-28.8	-28.2
CC(=O)NC1CCC(C)CC1 + chlorine (ClCl) → CC(=O)NC1(Cl)CCC(C)CC1 + hydrogen chloride (Cl)	chlorination of a saturated carbon	-30.8	-29.5
CC(=O)NC1CCC(C)CC1 + methane (C) → ethane (CC) + CC1CCC(NC=O)CC1	exchange of groups with methane	8.7	8.5
CC(=O)NC1CCC(C)CC1 + water (O) → acetic acid (CC(=O)O) + CC1CCC(N)CC1	hydrolysis of the C(=O)-N bond	5.7	4.7
CC(C)(C)c1csnn1 + nitric acid (O[N+](=O)[O-]) → CC(C)(C)c1nnsc1[N+](=O)[O-] + water (O)	nitration of the aromatic ring with nitric acid	-16.4	-14.5
CC(C)(C)c1csnn1 + chlorine (ClCl) → CC(C)(CCl)c1csnn1 + hydrogen chloride (Cl)	chlorination of a saturated carbon	-28.6	-28.0
CC(C)(C)c1csnn1 + chlorine (ClCl) → CC(C)(C)c1nnsc1Cl + hydrogen chloride (Cl)	chlorination of the aromatic ring	-21.6	-20.9
CC(C)(C)c1csnn1 + methane (C) → isobutane (CC(C)C) + Cc1csnn1	exchange of groups with methane	4.9	2.5
NCCOC(=O)C(N)c1ccccc1 + chlorine (ClCl) → NCCOC(=O)C(N)c1cccc(Cl)c1 + hydrogen chloride (Cl)	chlorination of the aromatic ring	-30.0	-28.9
NCCOC(=O)C(N)c1ccccc1 + chlorine (ClCl) → NCCOC(=O)C(N)c1ccc(Cl)cc1 + hydrogen chloride (Cl)	chlorination of the aromatic ring	-29.0	-28.0
NCCOC(=O)C(N)c1ccccc1 + methane (C) → CCOC(=O)C(N)c1ccccc1 + methylamine (CN)	exchange of groups with methane	5.0	2.6
NCCOC(=O)C(N)c1ccccc1 + chlorine (ClCl) → NCCOC(=O)C(N)(Cl)c1ccccc1 + hydrogen chloride (Cl)	chlorination of a saturated carbon	-31.7	-30.5
CC(=O)Cc1ccc(P(C)C)cc1 + nitric acid (O[N+](=O)[O-]) → CC(=O)Cc1ccc(P(C)C)cc1[N+](=O)[O-] + water (O)	nitration of the aromatic ring with nitric acid	-29.7	-27.4
CC(=O)Cc1ccc(P(C)C)cc1 + nitric acid (O[N+](=O)[O-]) → CC(=O)Cc1ccc(P(C)C)c([N+](=O)[O-])c1 + water (O)	nitration of the aromatic ring with nitric acid	-28.4	-25.9
CC(=O)Cc1ccc(P(C)C)cc1 + hydroxylamine (NO) → CC(Cc1ccc(P(C)C)cc1)=NO + water (O)	oxime formation	-11.5	-9.8
CC(=O)Cc1ccc(P(C)C)cc1 + chlorine (ClCl) → CC(=O)Cc1ccc(P(C)C)cc1Cl + hydrogen chloride (Cl)	chlorination of the aromatic ring	-29.8	-28.8
SC1CN(c2ccccc2)CCO1 + chlorine (ClCl) → SC1CN(c2ccccc2Cl)CCO1 + hydrogen chloride (Cl)	chlorination of the aromatic ring	-28.2	-27.2
SC1CN(c2ccccc2)CCO1 + chlorine (ClCl) → SC1CN(c2ccccc2)C(Cl)CO1 + hydrogen chloride (Cl)	chlorination of a saturated carbon	-32.2	-32.0
SC1CN(c2ccccc2)CCO1 + chlorine (ClCl) → SC1CN(c2cccc(Cl)c2)CCO1 + hydrogen chloride (Cl)	chlorination of the aromatic ring	-28.6	-28.3
SC1CN(c2ccccc2)CCO1 + nitric acid (O[N+](=O)[O-]) → O=[N+]([O-])c1ccccc1N1CCOC(S)C1 + water (O)	nitration of the aromatic ring with nitric acid	-25.3	-23.7
NCC=CC[N+](=O)[O-] + hydrogen bromide (Br) → NCCC(Br)C[N+](=O)[O-]	addition of hydrogen bromide to the C=C bond	-16.4	-5.3
NCC=CC[N+](=O)[O-] + hydrogen chloride (Cl) → NCCC(Cl)C[N+](=O)[O-]	addition of hydrogen chloride to the C=C bond	-15.0	-4.0
NCC=CC[N+](=O)[O-] + hydrogen bromide (Br) → NCC(Br)CC[N+](=O)[O-]	addition of hydrogen bromide to the C=C bond	-19.5	-8.0
NCC=CC[N+](=O)[O-] + chlorine (ClCl) → NCC=CC(Cl)[N+](=O)[O-] + hydrogen chloride (Cl)	chlorination of a saturated carbon	-24.9	-24.3
CN(C)C=Cc1ccc(C#N)cc1 + chlorine (ClCl) → CN(C)C=Cc1ccc(C#N)cc1Cl + hydrogen chloride (Cl)	chlorination of the aromatic ring	-28.6	-28.0
CN(C)C=Cc1ccc(C#N)cc1 + hydrogen chloride (Cl) → CN(C)CC(Cl)c1ccc(C#N)cc1	addition of hydrogen chloride to the C=C bond	-4.5	6.5
CN(C)C=Cc1ccc(C#N)cc1 + bromine (BrBr) → CN(C)C(Br)C(Br)c1ccc(C#N)cc1	addition of bromine to the C=C bond	-24.7	-12.8
CN(C)C=Cc1ccc(C#N)cc1 + water (O) → CN(C)C=Cc1ccc(C(N)=O)cc1	addition of water to the C≡N bond	-16.8	-5.3
CN=C(CO)c1ccc(C#N)cc1 + chlorine (ClCl) → CN=C(CO)c1ccc(C#N)cc1Cl + hydrogen chloride (Cl)	chlorination of the aromatic ring	-23.3	-22.6
CN=C(CO)c1ccc(C#N)cc1 → CN=C(C=O)c1ccc(C#N)cc1 + hydrogen ([H][H])	loss of hydrogen from the alcohol	20.4	11.6
CN=C(CO)c1ccc(C#N)cc1 + nitric acid (O[N+](=O)[O-]) → CN=C(CO)c1ccc(C#N)cc1[N+](=O)[O-] + water (O)	nitration of the aromatic ring with nitric acid	-23.1	-21.7
CN=C(CO)c1ccc(C#N)cc1 + nitric acid (O[N+](=O)[O-]) → CN=C(CO)c1ccc(C#N)c([N+](=O)[O-])c1 + water (O)	nitration of the aromatic ring with nitric acid	-19.6	-18.5
O=C(C=C[N+](=O)[O-])Cc1ccccc1 + hydrogen bromide (Br) → O=C(Cc1ccccc1)CC(Br)[N+](=O)[O-]	addition of hydrogen bromide to the C=C bond	-15.4	-4.2
O=C(C=C[N+](=O)[O-])Cc1ccccc1 + nitric acid (O[N+](=O)[O-]) → O=C(C=C[N+](=O)[O-])Cc1cccc([N+](=O)[O-])c1 + water (O)	nitration of the aromatic ring with nitric acid	-29.1	-27.4
O=C(C=C[N+](=O)[O-])Cc1ccccc1 + hydrogen chloride (Cl) → O=C(Cc1ccccc1)CC(Cl)[N+](=O)[O-]	addition of hydrogen chloride to the C=C bond	-13.5	-2.5
O=C(C=C[N+](=O)[O-])Cc1ccccc1 + nitric acid (O[N+](=O)[O-]) → O=C(C=C[N+](=O)[O-])Cc1ccccc1[N+](=O)[O-] + water (O)	nitration of the aromatic ring with nitric acid	-28.3	-26.2
N#Cc1ccc(-c2cc(C#N)n[nH]2)cc1 + chlorine (ClCl) → N#Cc1ccc(-c2cc(C#N)n[nH]2)c(Cl)c1 + hydrogen chloride (Cl)	chlorination of the aromatic ring	-26.9	-26.1
N#Cc1ccc(-c2cc(C#N)n[nH]2)cc1 + chlorine (ClCl) → N#Cc1ccc(-c2[nH]nc(C#N)c2Cl)cc1 + hydrogen chloride (Cl)	chlorination of the aromatic ring	-24.4	-23.7
N#Cc1ccc(-c2cc(C#N)n[nH]2)cc1 + nitric acid (O[N+](=O)[O-]) → N#Cc1ccc(-c2cc(C#N)n[nH]2)c([N+](=O)[O-])c1 + water (O)	nitration of the aromatic ring with nitric acid	-23.0	-21.2
N#Cc1ccc(-c2cc(C#N)n[nH]2)cc1 + water (O) → N#Cc1cc(-c2ccc(C(N)=O)cc2)[nH]n1	addition of water to the C≡N bond	-18.5	-7.1
CSCC=NCC=O + hydrogen peroxide (OO) → CS(=O)CC=NCC=O + water (O)	oxidation of the sulfur atom with hydrogen peroxide	-51.4	-49.9
CSCC=NCC=O + hydrogen ([H][H]) → CSCC=NCCO	hydrogenation of the C=O bond	-19.9	-11.2
CSCC=NCC=O + hydrogen peroxide (OO) → CSCC=NCC(=O)O + water (O)	oxidation of the C(=O)-H group with hydrogen peroxide	-88.4	-87.0
CSCC=NCC=O + hydrogen cyanide (C#N) → CSCC=NCC(O)C#N	addition of hydrogen cyanide to the carbonyl group	-16.4	-5.3